Bond lengths and angles, calculated (isolated molecules, atoms numbered as in the SMILES, hydrogens last)

CN(C)[C@H](CO)NCc1c(OC(F)(F)F)cccc1S(N)(=O)=O

bond: length (Å)
C1-N2: 1.451
N2-C3: 1.452
N2-C4: 1.454
C4-C5: 1.529
C5-O6: 1.415
C4-N7: 1.462
N7-C8: 1.470
C8-C9: 1.509
C9:C10: 1.393
C10-O11: 1.404
O11-C12: 1.344
C12-F13: 1.342
C12-F14: 1.332
C12-F15: 1.317
C10:C16: 1.388
C16:C17: 1.384
C17:C18: 1.390
C18:C19: 1.390
C19-S20: 1.785
S20-N21: 1.627
S20=O22: 1.426
S20=O23: 1.426
C19:C9: 1.409

angle: value (degrees)
C1-N2-C3: 111.6
C1-N2-C4: 114.6
C3-N2-C4: 114.9
N2-C4-C5: 116.0
N2-C4-N7: 112.5
C5-C4-N7: 106.4
C4-C5-O6: 112.9
C4-N7-C8: 112.1
N7-C8-C9: 111.5
C8-C9-C10: 120.6
C8-C9-C19: 123.7
C10-C9-C19: 115.7
C9-C10-O11: 118.8
C9-C10-C16: 123.6

CN(C)[C@H](CONc1nnoc1/C=N\O)[C@H](Cl)Nc1ccnnn1

bond: length (Å)
C1-N2: 1.457
N2-C3: 1.451
N2-C4: 1.457
C4-C5: 1.528
C5-O6: 1.432
O6-N7: 1.420
N7-C8: 1.385
C8:N9: 1.372
N9:N10: 1.266
N10:O11: 1.381
O11:C12: 1.356
C12-C13: 1.447
C13=N14: 1.280
N14-O15: 1.397
C4-C16: 1.532
C16-Cl17: 1.843
C16-N18: 1.414
N18-C19: 1.371
C19:C20: 1.396
C20:C21: 1.369
C21:N22: 1.346
N22:N23: 1.312
N23:N24: 1.325
C12:C8: 1.368
N24:C19: 1.337

angle: value (degrees)
C1-N2-C3: 110.2
C1-N2-C4: 117.4
C3-N2-C4: 112.0
N2-C4-C5: 117.8
N2-C4-C16: 110.5
C5-C4-C16: 114.4
C4-C5-O6: 110.2
C5-O6-N7: 108.7
O6-N7-C8: 108.8
N7-C8-N9: 120.7
N7-C8-C12: 132.1
N9-C8-C12: 106.9
C8-N9-N10: 110.1
N9-N10-O11: 108.8

CN(C)[C@H](CONc1nnoc1/C=N\O)[C@@H](Cl)Nc1ccnnn1

bond: length (Å)
C1-N2: 1.458
N2-C3: 1.453
N2-C4: 1.461
C4-C5: 1.526
C5-O6: 1.433
O6-N7: 1.419
N7-C8: 1.385
C8:N9: 1.371
N9:N10: 1.266
N10:O11: 1.381
O11:C12: 1.356
C12-C13: 1.447
C13=N14: 1.280
N14-O15: 1.397
C4-C16: 1.531
C16-Cl17: 1.835
C16-N18: 1.418
N18-C19: 1.370
C19:C20: 1.396
C20:C21: 1.369
C21:N22: 1.346
N22:N23: 1.312
N23:N24: 1.324
C12:C8: 1.368
N24:C19: 1.337

angle: value (degrees)
C1-N2-C3: 109.5
C1-N2-C4: 116.1
C3-N2-C4: 111.3
N2-C4-C5: 114.1
N2-C4-C16: 111.2
C5-C4-C16: 114.4
C4-C5-O6: 106.7
C5-O6-N7: 109.1
O6-N7-C8: 109.1
N7-C8-N9: 120.7
N7-C8-C12: 132.1
N9-C8-C12: 106.9
C8-N9-N10: 110.1
N9-N10-O11: 108.8

CN(C)[C@H](CS(C)(=O)=O)c1nc2ncc(CCO)nc2o1

bond: length (Å)
C1-N2: 1.457
N2-C3: 1.456
N2-C4: 1.462
C4-C5: 1.529
C5-S6: 1.781
S6-C7: 1.764
S6=O8: 1.435
S6=O9: 1.433
C4-C10: 1.501
C10:N11: 1.290
N11:C12: 1.390
C12:N13: 1.321
N13:C14: 1.340
C14:C15: 1.403
C15-C16: 1.501
C16-C17: 1.526
C17-O18: 1.412
C15:N19: 1.351
N19:C20: 1.305
C20:O21: 1.356
O21:C10: 1.380
C20:C12: 1.396

angle: value (degrees)
C1-N2-C3: 110.4
C1-N2-C4: 111.6
C3-N2-C4: 114.0
N2-C4-C5: 110.1
N2-C4-C10: 113.4
C5-C4-C10: 111.6
C4-C5-S6: 109.7
C5-S6-C7: 103.2
C5-S6-O8: 108.0
C5-S6-O9: 107.9
C7-S6-O8: 108.3
C7-S6-O9: 108.4
O8-S6-O9: 119.8
C4-C10-N11: 126.9